**Computed reaction energies (isolated molecules, 298.15 K, ±3 kJ/mol)**

{"reaction": "Fc1c[nH]c(F)n1 + O[N+](=O)[O-] ⇌ O=[N+]([O-])c1[nH]c(F)nc1F + O", "reaction_enthalpy_kj_per_mol": -103}
{"reaction": "Fc1c[nH]c(F)n1 + ClCl ⇌ Fc1nc(F)c(Cl)[nH]1 + Cl", "reaction_enthalpy_kj_per_mol": -98}